Conformers of OCC[C@@H]1CC[C@H](S)N[C@@H](Oc2nnon2)C1, computed (isolated molecules, atoms numbered as in the SMILES, hydrogens last, from a machine-learned potential, ±0.4 kJ/mol)

conformer  shape                                                                                            relative energy (kJ/mol)
1          H18-O1-C2-C3 -78°; O1-C2-C3-C4 -67°; C2-C3-C4-C5 -157°; C6-C7-S8-H29 -56°; N9-C10-O11-C12 -170°  0.00
2          H18-O1-C2-C3 -67°; O1-C2-C3-C4 -59°; C2-C3-C4-C5 -72°; C6-C7-S8-H29 -53°; N9-C10-O11-C12 -159°   2.43
3          H18-O1-C2-C3 66°; O1-C2-C3-C4 -63°; C2-C3-C4-C5 -56°; C6-C7-S8-H29 -56°; N9-C10-O11-C12 -159°    6.49
4          H18-O1-C2-C3 -61°; O1-C2-C3-C4 -179°; C2-C3-C4-C5 -170°; C6-C7-S8-H29 52°; N9-C10-O11-C12 -155°  8.08
5          H18-O1-C2-C3 62°; O1-C2-C3-C4 -176°; C2-C3-C4-C5 -57°; C6-C7-S8-H29 166°; N9-C10-O11-C12 -165°   10.05